Vibrations of O=CC[C@H](Br)CS, C4H7BrOS (calculated, gas phase, harmonic)

Frequencies (harmonic, cm-1): 52, 104, 145, 183, 219, 233, 261, 315, 482, 558, 702, 726, 756, 817, 894, 956, 1010, 1058, 1131, 1194, 1211, 1257, 1315, 1340, 1394, 1419, 1449, 1468, 1776, 2700, 2944, 3046, 3075, 3086, 3115, 3134
Zero-point energy: 272.3 kJ/mol
Entropy at 298.15 K (vibrations below 60 cm^-1 counted as 60): 394.1 J/(mol K)
Rotational constants (GHz): 1.702, 0.966, 0.690